## Geometry (computed, isolated molecules, Å, at the energy minimum)

### CC[C@H](CCNC(C)=O)CC(F)(F)F, C9H16F3NO

Rotational constants (GHz): 1.023, 0.341, 0.277

30
CC[C@H](CCNC(C)=O)CC(F)(F)F
C 0.080 -0.663 -2.701
C 1.258 -0.137 -1.893
C 1.362 -0.727 -0.481
C 0.061 -0.596 0.315
C -0.371 0.841 0.587
N -1.691 0.906 1.182
C -2.806 0.803 0.416
C -4.121 0.860 1.152
O -2.748 0.695 -0.798
C 2.582 -0.104 0.202
C 2.913 -0.639 1.569
F 2.922 -1.977 1.604
F 4.124 -0.226 1.967
F 2.044 -0.231 2.510
H 0.071 -1.754 -2.711
H -0.872 -0.318 -2.298
H 0.145 -0.322 -3.733
H 1.201 0.953 -1.832
H 2.191 -0.360 -2.418
H 1.560 -1.797 -0.589
H 0.148 -1.124 1.265
H -0.738 -1.082 -0.244
H 0.322 1.339 1.263
H -0.412 1.407 -0.343
H -1.785 0.917 2.180
H -4.631 1.780 0.873
H -4.737 0.025 0.829
H -4.008 0.831 2.234
H 3.464 -0.279 -0.413
H 2.473 0.977 0.305

### CC(=O)N/C=C\N(C)CC1CC1, C9H16N2O

Rotational constants (GHz): 1.166, 0.604, 0.461

28
CC(=O)N/C=C\N(C)CC1CC1
C -2.666 2.492 0.355
C -2.259 1.420 1.334
O -2.600 1.437 2.502
N -1.493 0.418 0.806
C -1.040 -0.662 1.551
C -0.273 -1.613 1.013
N 0.117 -1.557 -0.359
C -0.088 -2.854 -0.992
C 1.512 -1.132 -0.508
C 1.736 0.286 -0.071
C 1.356 1.395 -1.007
C 2.807 1.084 -0.755
H -3.718 2.356 0.109
H -2.557 3.460 0.836
H -2.083 2.468 -0.563
H -1.208 0.439 -0.159
H -1.349 -0.666 2.584
H 0.068 -2.449 1.619
H 0.535 -3.640 -0.541
H 0.158 -2.784 -2.051
H -1.132 -3.143 -0.895
H 2.186 -1.808 0.042
H 1.764 -1.218 -1.568
H 1.593 0.476 0.984
H 0.955 2.305 -0.587
H 0.943 1.111 -1.966
H 3.360 0.601 -1.547
H 3.378 1.782 -0.163

### C[C@H]1CCCO[C@@H]1[C@H](CNN)[C@H](C#Cc1nncs1)[Si](C)(C)C, C16H28N4OSSi

Rotational constants (GHz): 0.260, 0.140, 0.127

51
C[C@H]1CCCO[C@@H]1[C@H](CNN)[C@H](C#Cc1nncs1)[Si](C)(C)C
C -1.949 -2.081 -2.051
C -0.770 -2.205 -1.088
C 0.287 -3.181 -1.607
C 0.979 -2.612 -2.839
C 1.525 -1.236 -2.511
O 0.520 -0.359 -2.021
C -0.159 -0.820 -0.847
C 0.748 -0.641 0.387
C 0.421 -1.587 1.543
N 1.356 -1.386 2.643
N 1.109 -2.243 3.755
C 0.706 0.827 0.886
C -0.620 1.163 1.378
C -1.748 1.424 1.734
C -3.060 1.755 2.147
N -3.894 0.912 2.703
N -5.097 1.484 2.994
C -5.146 2.738 2.654
S -3.713 3.344 1.936
Si 1.298 2.247 -0.248
C 1.547 3.689 0.916
C 2.941 1.789 -1.007
C 0.030 2.726 -1.525
H -1.661 -1.571 -2.969
H -2.340 -3.064 -2.313
H -2.754 -1.509 -1.592
H -1.161 -2.576 -0.140
H -0.176 -4.144 -1.830
H 1.039 -3.362 -0.832
H 1.799 -3.257 -3.159
H 0.278 -2.537 -3.671
H 2.340 -1.334 -1.781
H 1.931 -0.743 -3.393
H -0.992 -0.120 -0.738
H 1.780 -0.845 0.085
H 0.438 -2.629 1.197
H -0.584 -1.381 1.920
H 2.294 -1.600 2.327
H 0.412 -1.790 4.330
H 0.710 -3.125 3.442
H 1.384 0.884 1.746
H -6.020 3.350 2.813
H 0.617 3.942 1.428
H 2.297 3.465 1.677
H 1.879 4.574 0.371
H 2.837 1.008 -1.757
H 3.644 1.446 -0.245
H 3.384 2.662 -1.489
H 0.367 3.614 -2.064
H -0.920 2.970 -1.048
H -0.134 1.926 -2.244

### CC(C)(C)c1nccc(C=O)n1, C9H12N2O

Rotational constants (GHz): 1.889, 0.597, 0.503

24
CC(C)(C)c1nccc(C=O)n1
C -0.100 -2.311 -0.638
C 0.723 -1.136 -0.102
C 1.098 -1.392 1.353
C 1.994 -0.983 -0.944
C -0.104 0.127 -0.245
N -0.477 0.454 -1.493
C -1.212 1.553 -1.641
C -1.592 2.347 -0.567
C -1.153 1.924 0.675
C -1.480 2.681 1.919
O -2.138 3.694 1.921
N -0.414 0.824 0.850
H -1.012 -2.445 -0.055
H -0.374 -2.146 -1.678
H 0.484 -3.229 -0.570
H 0.213 -1.510 1.975
H 1.685 -0.572 1.762
H 1.689 -2.306 1.412
H 2.585 -1.897 -0.882
H 2.606 -0.157 -0.578
H 1.745 -0.796 -1.986
H -1.505 1.802 -2.653
H -2.188 3.240 -0.674
H -1.070 2.239 2.840

### OCCC[C@H](CO)[C@H]1CO1, C7H14O3

Rotational constants (GHz): 1.705, 1.005, 0.750

24
OCCC[C@H](CO)[C@H]1CO1
O 1.318 2.191 -0.079
C 2.173 1.308 -0.788
C 1.484 0.058 -1.311
C 0.930 -0.886 -0.245
C -0.245 -0.344 0.576
C -0.728 -1.376 1.581
O -1.240 -2.498 0.869
C -1.396 0.083 -0.296
C -2.281 1.174 0.107
O -1.296 1.382 -0.914
H 0.449 2.164 -0.499
H 2.640 1.832 -1.628
H 2.969 1.031 -0.094
H 0.692 0.350 -2.005
H 2.221 -0.490 -1.905
H 1.734 -1.153 0.447
H 0.610 -1.813 -0.723
H 0.085 0.530 1.140
H -1.508 -0.938 2.211
H 0.107 -1.674 2.221
H -1.536 -3.151 1.504
H -1.797 -0.672 -0.962
H -2.080 1.691 1.037
H -3.304 1.203 -0.245